## Enthalpies of isomers, computed (isolated molecules, 298.15 K)

### C6H11NO4 (±0.5 kcal/mol)

isomer	relative enthalpy (kcal/mol)
CC(C)(C)N(C(=O)O)C(=O)O	0.0
COC(=O)N(C(=O)O)C(C)C	3.8
CC(=O)COC(=O)[C@H](O)CN	30.8
CC(=O)ON(C(=O)O)C(C)C	40.0

### C7H13BrO2 (±0.5 kcal/mol)

isomer	relative enthalpy (kcal/mol)
CC(C)(C)CC(=O)OCBr	0.0
CC(=O)C[C@H](Br)CCCO	10.6
C=CCCC(Br)(OC)OC	37.2

### C7H6O2 (±0.4 kcal/mol)

isomer	relative enthalpy (kcal/mol)
CC(=C=O)c1ccco1	0.0
O=C=CCc1ccco1	3.3
C#CC(=C=O)CC(C)=O	28.4
C#CC=C=CC(=O)OC	41.9
C#CCC(=O)[C@H](O)C#C	55.8

### C7H17N5O3 (±0.2 kcal/mol)

isomer	relative enthalpy (kcal/mol)
NN[C@H]1CN[C@H](NO)[C@@H]2C[C@H](O)[C@@]21NO	0.0
NN[C@H]1CN[C@H](NO)[C@H]2C[C@@H](O)[C@@]12NO	0.4
NN[C@H]1CN[C@H](NO)[C@H]2C[C@H](O)[C@@]12NO	1.0
NN[C@H]1CN[C@H](NO)[C@H]2C[C@@H](O)[C@]12NO	11.9

### C15H18ClFN2O (±0.3 kcal/mol)

isomer	relative enthalpy (kcal/mol)
C=Cc1cc(Cl)cc(N(C)[C@H]2CC[C@@H]3CO[C@]3(F)N2)c1	0.0
C=Cc1cc(Cl)cc(N(C)[C@H]2CC[C@H]3CO[C@@]3(F)N2)c1	1.8
C=Cc1cc(Cl)cc(N(C)[C@H]2CC[C@@H]3CO[C@@]3(F)N2)c1	12.9
C=Cc1cc(Cl)cc(N(C)[C@H]2CC[C@H]3CO[C@]3(F)N2)c1	15.4

### C8H8ClNO (±0.2 kcal/mol)

isomer	relative enthalpy (kcal/mol)
ClC[C@H]1O[C@@H]1c1ccncc1	0.0
ClC[C@H]1O[C@H]1c1ccncc1	0.4

### C3H8O2SSi (±0.3 kcal/mol)

isomer	relative enthalpy (kcal/mol)
CC(=O)OC[SiH2]S	0.0
O=C(O)CSC[SiH3]	18.3

### C16H23F2N3O2 (±0.3 kcal/mol)

isomer	relative enthalpy (kcal/mol)
Cc1[nH]ncc1[C@](C)(CF)CC(=O)[C@H]1C[C@@H](N)C[C@@](F)(C=O)C1	0.0
Cc1[nH]ncc1[C@](C)(CF)CC(=O)[C@@H]1C[C@H](N)C[C@](F)(C=O)C1	0.2
Cc1[nH]ncc1[C@](C)(CF)CC(=O)[C@H]1C[C@H](N)C[C@@](F)(C=O)C1	0.6
Cc1[nH]ncc1[C@](C)(CF)CC(=O)[C@H]1C[C@H](N)C[C@](F)(C=O)C1	0.6